**Electron affinities of radicals, calculated (isolated molecules, 298.15 K, from a machine-learned potential, ±1.9 kJ/mol)**

radical: anion | electron affinity (kJ/mol)
C=C(C)C=C=C[CH]C#N: C=C(C)C=C=C[CH-]C#N | 184
[O]N1CCC(C2CC2)C1: [O-]N1CCC(C2CC2)C1 | 54
O=C[C]1CN=NN1: O=C[C-]1CN=NN1 | 164
O=CC1CN=N[N]1: O=CC1CN=N[N-]1 | 251